## Reaction energies, calculated (gas phase, 298.15 K, from a machine-learned potential, ±0.6 kcal/mol)

reaction: type, reaction enthalpy (kcal/mol), Gibbs energy of reaction (kcal/mol)
CC(CCS(C)(=O)=O)C1CC1 + [H][H] (hydrogen) -> CC(C)C(C)CCS(C)(=O)=O: opening of the three-membered ring with hydrogen, -35.0, -27.4